## Calculated bonds broken and formed (gas phase, 298.15 K, bond dissociation enthalpies in kJ/mol, ±2 kJ/mol)

C=Cc1ccc(CN)[nH]1 + F → C=Cc1ccc(F)[nH]1 + CN: ΔH 80 kJ/mol
  broken: C-C in C=Cc1ccc(CN)[nH]1 438, F-H in F 570
  formed: C-F in C=Cc1ccc(F)[nH]1 540, C-H in CN 388

NC(CC(F)F)C(=O)O + [H][H] → O=C(O)CCC(F)F + N: ΔH -73 kJ/mol
  broken: C-N in NC(CC(F)F)C(=O)O 339, H-H in [H][H] 435
  formed: C-H in O=C(O)CCC(F)F 398, N-H in N 449